Bonds broken and formed, calculated (gas phase, 298.15 K, bond dissociation enthalpies in kJ/mol, machine-learned potential, ±2 kJ/mol)

COCC(N)CS + ClCl -> NCl + COCC(Cl)CS
Broken: N-C in COCC(N)CS 362.6, Cl-Cl in ClCl 242.0
Formed: N-Cl in NCl 256.4, C-Cl in COCC(Cl)CS 352.1
ΔH = 604.6 - 608.5 = -3.9 kJ/mol

CC(=O)c1ccc2c(C(N)=O)c[nH]c2c1 + ClCl -> NC(=O)Cl + CC(=O)c1ccc2c(Cl)c[nH]c2c1
Broken: C-C in CC(=O)c1ccc2c(C(N)=O)c[nH]c2c1 457.2, Cl-Cl in ClCl 242.0
Formed: C-Cl in NC(=O)Cl 353.2, C-Cl in CC(=O)c1ccc2c(Cl)c[nH]c2c1 426.1
ΔH = 699.2 - 779.3 = -80.1 kJ/mol

C=CCCC=N + Br -> C=CBr + CCC=N
Broken: C-C in C=CCCC=N 422.1, Br-H in Br 364.7
Formed: C-Br in C=CBr 333.9, C-H in CCC=N 425.0
ΔH = 786.8 - 758.9 = 27.9 kJ/mol